Conformers of c1ccc(CCC[C@@H]2CC[C@]34CCCO[C@@H]3COC[C@H]4C2)cc1, calculated (gas phase, atoms numbered as in the SMILES, hydrogens last, ±0.1 kcal/mol)

conformer: shape | ΔE (kcal/mol)
1: C3-C4-C5-C6 119°; C4-C5-C6-C7 -60°; C5-C6-C7-C8 -96°; C6-C7-C8-C9 177° | 0.00
2: C3-C4-C5-C6 67°; C4-C5-C6-C7 59°; C5-C6-C7-C8 57°; C6-C7-C8-C9 -180° | 0.39
3: C3-C4-C5-C6 106°; C4-C5-C6-C7 -64°; C5-C6-C7-C8 170°; C6-C7-C8-C9 -178° | 0.42
4: C3-C4-C5-C6 91°; C4-C5-C6-C7 178°; C5-C6-C7-C8 171°; C6-C7-C8-C9 -178° | 0.47
5: C3-C4-C5-C6 -96°; C4-C5-C6-C7 177°; C5-C6-C7-C8 57°; C6-C7-C8-C9 175° | 0.67